# Computed tautomers (isolated molecules, 298.15 K, ±1.5 to 4 kJ/mol)

| tautomer A | tautomer B | ΔH (A to B) (kJ/mol) | ΔG (A to B) (kJ/mol) | B at equilibrium (%) |
| --- | --- | --- | --- | --- |
| NNC=C(O)c1cncs1 | NNCC(=O)c1cncs1 | -34 | -35 | >99 |
| NNCC(C=C1C=CC=CN1)(c1nn[nH]n1)C1CCCCO1 | NNCC(Cc1ccccn1)(c1nnn[nH]1)C1CCCCO1 | -108 | -102 | >99 |
| NNCC(C=C1C=CC=CN1)(c1nnn[nH]1)C1CCCCO1 | NNCC(Cc1ccccn1)(c1nnn[nH]1)C1CCCCO1 | -80 | -78 | >99 |
| NNCC(Cc1ccccn1)(c1nn[nH]n1)C1CCCCO1 | NNCC(Cc1ccccn1)(c1nnn[nH]1)C1CCCCO1 | -28 | -23 | >99 |
| NN=c1nc(OCNN)n(CCCC23CCCC2CCO3)[nH]1 | NNCOc1nc(NN)nn1CCCC12CCCC1CCO2 | -85 | -86 | >99 |
| NNCC1=NC(=C(N)O)C=C1CCCc1onnc1C(Cl)CCBr | NNCc1[nH]c(C(N)=O)cc1CCCc1onnc1C(Cl)CCBr | -83 | -78 | >99 |
| N=C(O)C1CC(=CCCc2onnc2C(Cl)CCBr)C(CNN)=N1 | NNCc1[nH]c(C(N)=O)cc1CCCc1onnc1C(Cl)CCBr | -143 | -138 | >99 |
| NNCC1=NC(C(N)=O)CC1=CCCc1onnc1C(Cl)CCBr | NNCc1[nH]c(C(N)=O)cc1CCCc1onnc1C(Cl)CCBr | -76 | -74 | >99 |
| N=C(O)c1cc(CCCc2onnc2C(Cl)CCBr)c(CNN)[nH]1 | NNCc1[nH]c(C(N)=O)cc1CCCc1onnc1C(Cl)CCBr | -56 | -53 | >99 |
| NNCc1nc[nH]n1 | NNCc1nnc[nH]1 | 18 | 18 | <1 |
| NNCc1ncn[nH]1 | NNCc1nnc[nH]1 | 21 | 20 | <1 |
| NNC1=C2CCN=C2Nc2cnc(C#Cn3cnnn3)cc21 | NNc1c2c(nc3cnc(C#Cn4cnnn4)cc13)NCC2 | -41 | -39 | >99 |
| NNC1=c2cc(C#Cn3cnnn3)ncc2=NC2=NCCC21 | NNc1c2c(nc3cnc(C#Cn4cnnn4)cc13)NCC2 | -154 | -152 | >99 |
| N=NC1=C2C=C(C#Cn3cnnn3)NC=C2NC2=NCCC21 | NNc1c2c(nc3cnc(C#Cn4cnnn4)cc13)NCC2 | -117 | -117 | >99 |
| NN=C1c2cc(C#Cn3cnnn3)ncc2N=C2NCCC21 | NNc1c2c(nc3cnc(C#Cn4cnnn4)cc13)NCC2 | -23 | -25 | >99 |